Reaction enthalpies from bond strengths, computed (isolated molecules, 298.15 K, bond dissociation enthalpies in kJ/mol, ±3 kJ/mol):

O=Cc1ccc2nc(C3CC3)[nH]c2c1 + hydrogen peroxide (OO) → formic acid (O=CO) + Oc1ccc2nc(C3CC3)[nH]c2c1
Broken: C-C in O=Cc1ccc2nc(C3CC3)[nH]c2c1 423.8, O-O in hydrogen peroxide (OO) 209.5
Formed: C-O in formic acid (O=CO) 456.8, C-O in Oc1ccc2nc(C3CC3)[nH]c2c1 461.6
ΔH = 633.3 - 918.4 = -285.1 kJ/mol

O=Cc1ccc2nc(CO)[nH]c2c1 + hydrogen bromide (Br) → O=Cc1ccc2nc(Br)[nH]c2c1 + methanol (CO)
Broken: C-C in O=Cc1ccc2nc(CO)[nH]c2c1 444.7, Br-H in hydrogen bromide (Br) 364.7
Formed: C-Br in O=Cc1ccc2nc(Br)[nH]c2c1 348.9, C-H in methanol (CO) 401.6
ΔH = 809.4 - 750.5 = 58.9 kJ/mol